**Geometry and vibrations (calculated, gas phase, Å, at the energy minimum)**

**OCCc1cc(CCc2ccnc(Sc3cccnc3)n2)ncn1, C17H17N5OS**

41
OCCc1cc(CCc2ccnc(Sc3cccnc3)n2)ncn1 C17H17N5OS
O -2.360 -1.609 -2.362
C -1.503 -1.532 -3.480
C -0.415 -0.479 -3.306
C 0.545 -0.815 -2.202
C 0.902 0.109 -1.224
C 1.816 -0.280 -0.253
C 2.334 0.618 0.835
C 2.070 2.108 0.674
C 0.699 2.569 1.098
C 0.361 3.921 1.092
C -0.901 4.258 1.552
N -1.783 3.348 1.971
C -1.363 2.086 1.912
S -2.566 0.916 2.459
C -1.770 -0.589 1.988
C -0.943 -1.291 2.858
C -0.336 -2.451 2.400
C -0.579 -2.861 1.095
N -1.379 -2.200 0.255
C -1.964 -1.087 0.704
N -0.172 1.646 1.508
N 2.318 -1.524 -0.245
C 1.905 -2.333 -1.215
N 1.057 -2.052 -2.201
H -1.898 -2.059 -1.637
H -2.125 -1.260 -4.332
H -1.039 -2.497 -3.690
H 0.151 -0.405 -4.239
H -0.873 0.491 -3.112
H 0.468 1.099 -1.230
H 1.914 0.267 1.780
H 3.409 0.445 0.889
H 2.794 2.662 1.275
H 2.242 2.421 -0.359
H 1.058 4.675 0.758
H -1.225 5.289 1.591
H -0.774 -0.923 3.861
H 0.325 -3.024 3.034
H -0.111 -3.754 0.702
H -2.602 -0.564 0.002
H 2.314 -3.336 -1.207

Harmonic vibrations (cm^-1): 26, 29, 40, 46, 61, 75, 95, 123, 136, 150, 160, 182, 191, 218, 236, 253, 287, 294, 318, 371, 403, 423, 427, 432, 457, 469, 512, 521, 531, 538, 582, 591, 631, 646, 681, 716, 719, 753, 765, 783, 792, 813, 830, 848, 874, 878, 904, 955, 961, 977, 981, 991, 1001, 1004, 1005, 1008, 1010, 1044, 1056, 1066, 1077, 1106, 1113, 1128, 1144, 1182, 1188, 1193, 1213, 1218, 1224, 1232, 1256, 1262, 1265, 1271, 1280, 1343, 1350, 1355, 1364, 1385, 1401, 1411, 1421, 1440, 1453, 1458, 1465, 1472, 1480, 1503, 1506, 1512, 1585, 1595, 1613, 1615, 1622, 1638, 3032, 3034, 3046, 3054, 3074, 3092, 3100, 3105, 3174, 3178, 3180, 3182, 3196, 3200, 3208, 3214, 3624
Zero-point energy: 849 kJ/mol
Entropy at 298.15 K (vibrations below 60 cm^-1 counted as 60): 621.9 J/(mol K)
Rotational constants (GHz): 0.312, 0.197, 0.175

**O=C(O)[C@@H]1O[C@@H]1B(O)O, C3H5BO5**

14
O=C(O)[C@@H]1O[C@@H]1B(O)O C3H5BO5
O -0.139 -1.831 2.039
C 0.420 -1.237 1.158
O 1.445 -0.390 1.367
C 0.045 -1.378 -0.281
O 0.866 -0.789 -1.258
C -0.465 -0.245 -1.091
B -0.557 1.250 -0.599
O -1.754 1.869 -0.747
O 0.507 1.911 -0.090
H 1.574 -0.356 2.324
H -0.335 -2.367 -0.506
H -1.148 -0.553 -1.876
H -1.732 2.778 -0.438
H 1.274 1.338 -0.003

Harmonic vibrations (cm^-1): 41, 55, 148, 180, 262, 279, 372, 480, 515, 560, 591, 602, 632, 682, 744, 766, 861, 895, 960, 1028, 1061, 1090, 1130, 1212, 1258, 1302, 1377, 1413, 1467, 1486, 1823, 3134, 3169, 3767, 3823, 3858
Zero-point energy: 257 kJ/mol
Entropy at 298.15 K (vibrations below 60 cm^-1 counted as 60): 387.3 J/(mol K)
Rotational constants (GHz): 2.572, 1.172, 1.096

**C[C@@H](CCCO)/C(Cc1nn[nH]n1)=N\O, C8H15N5O2**

30
C[C@@H](CCCO)/C(Cc1nn[nH]n1)=N\O C8H15N5O2
C -2.694 -0.707 0.687
C -1.264 -0.341 0.277
C -0.344 -1.572 0.299
C 1.149 -1.244 0.263
C 1.662 -0.790 1.620
O 3.001 -0.300 1.580
C -1.280 0.402 -1.043
C -0.921 1.872 -1.050
C 0.527 2.060 -0.760
N 1.486 2.085 -1.715
N 2.632 2.136 -1.081
N 2.332 2.159 0.199
N 1.038 2.105 0.465
N -1.618 -0.046 -2.192
O -1.975 -1.406 -2.166
H -3.339 0.172 0.685
H -3.115 -1.441 0.004
H -2.694 -1.124 1.693
H -0.885 0.372 1.014
H -0.561 -2.127 1.217
H -0.604 -2.225 -0.529
H 1.358 -0.476 -0.485
H 1.707 -2.133 -0.043
H 1.583 -1.614 2.336
H 1.067 0.038 1.997
H 3.561 -0.992 1.224
H -1.149 2.285 -2.028
H -1.509 2.390 -0.291
H 3.031 2.032 0.913
H -2.182 -1.569 -3.089

Harmonic vibrations (cm^-1): 43, 55, 64, 88, 122, 138, 172, 187, 217, 224, 235, 258, 287, 306, 317, 343, 373, 381, 411, 425, 535, 583, 605, 683, 719, 722, 739, 787, 835, 859, 910, 924, 986, 996, 1035, 1041, 1053, 1065, 1083, 1103, 1126, 1137, 1155, 1169, 1197, 1201, 1218, 1254, 1256, 1314, 1321, 1341, 1345, 1374, 1387, 1390, 1395, 1412, 1435, 1444, 1467, 1498, 1499, 1500, 1502, 1516, 1522, 1544, 1707, 3018, 3022, 3029, 3040, 3046, 3065, 3080, 3110, 3120, 3134, 3144, 3144, 3636, 3838, 3841
Zero-point energy: 657 kJ/mol
Entropy at 298.15 K (vibrations below 60 cm^-1 counted as 60): 515.1 J/(mol K)
Rotational constants (GHz): 0.814, 0.498, 0.377

**C=CCOC/C=C/SC, C7H12OS**

21
C=CCOC/C=C/SC C7H12OS
C 1.960 2.903 -1.966
C 0.969 2.738 -1.094
C 0.290 1.439 -0.813
O 0.848 0.416 -1.603
C 0.186 -0.824 -1.433
C 0.407 -1.421 -0.079
C -0.599 -1.766 0.729
S -0.378 -2.621 2.237
C -1.819 -2.020 3.137
H 2.408 3.874 -2.116
H 2.338 2.070 -2.539
H 0.598 3.581 -0.523
H -0.785 1.530 -1.027
H 0.380 1.198 0.253
H -0.889 -0.708 -1.617
H 0.596 -1.472 -2.206
H 1.434 -1.583 0.227
H -1.629 -1.587 0.433
H -1.743 -0.953 3.330
H -2.730 -2.239 2.586
H -1.843 -2.555 4.083

Harmonic vibrations (cm^-1): 30, 35, 58, 123, 145, 153, 184, 196, 210, 300, 374, 389, 507, 566, 611, 738, 788, 839, 920, 944, 965, 977, 979, 996, 1013, 1015, 1046, 1102, 1112, 1174, 1245, 1270, 1308, 1314, 1322, 1360, 1394, 1425, 1453, 1478, 1492, 1494, 1512, 1666, 1700, 2964, 2993, 3007, 3049, 3089, 3133, 3140, 3152, 3155, 3162, 3168, 3257
Zero-point energy: 462 kJ/mol
Entropy at 298.15 K (vibrations below 60 cm^-1 counted as 60): 446.7 J/(mol K)
Rotational constants (GHz): 3.360, 0.463, 0.432

**C=CCOC/C=C\SC, C7H12OS**

21
C=CCOC/C=C\SC C7H12OS
C -2.036 -0.431 1.540
C -0.989 -0.701 2.317
C 0.277 -1.321 1.811
O 1.392 -0.452 1.974
C 1.399 0.606 1.026
C 1.769 0.117 -0.338
C 1.099 0.380 -1.465
S -0.327 1.392 -1.569
C -0.902 0.906 -3.207
H -2.935 0.019 1.938
H -2.015 -0.649 0.480
H -1.011 -0.454 3.372
H 0.523 -2.212 2.387
H 0.163 -1.608 0.761
H 0.429 1.114 1.006
H 2.143 1.314 1.390
H 2.662 -0.493 -0.403
H 1.453 -0.005 -2.414
H -1.764 1.528 -3.433
H -0.129 1.090 -3.950
H -1.199 -0.139 -3.224

Harmonic vibrations (cm^-1): 20, 30, 48, 90, 137, 156, 176, 250, 269, 352, 402, 428, 499, 585, 666, 706, 737, 771, 924, 948, 951, 954, 973, 978, 998, 1012, 1024, 1073, 1120, 1191, 1227, 1292, 1316, 1330, 1348, 1363, 1383, 1411, 1462, 1479, 1492, 1496, 1502, 1658, 1692, 3015, 3021, 3049, 3090, 3096, 3139, 3141, 3151, 3155, 3162, 3176, 3236
Zero-point energy: 463 kJ/mol
Entropy at 298.15 K (vibrations below 60 cm^-1 counted as 60): 442.6 J/(mol K)
Rotational constants (GHz): 2.004, 0.808, 0.636

**CC(C)c1cccnc1-c1ccccc1, C14H15N**

30
CC(C)c1cccnc1-c1ccccc1 C14H15N
C 1.341 -1.447 1.987
C 1.232 -0.950 0.547
C 2.497 -1.299 -0.238
C 0.962 0.538 0.486
C 1.916 1.430 0.976
C 1.733 2.796 0.842
C 0.592 3.239 0.187
N -0.347 2.418 -0.275
C -0.184 1.095 -0.107
C -1.312 0.272 -0.615
C -1.796 0.494 -1.904
C -2.869 -0.242 -2.391
C -3.486 -1.194 -1.586
C -3.023 -1.407 -0.293
C -1.940 -0.680 0.189
H 1.504 -2.525 2.004
H 2.181 -0.975 2.498
H 0.438 -1.227 2.557
H 0.400 -1.464 0.070
H 2.430 -0.943 -1.266
H 3.380 -0.851 0.218
H 2.642 -2.379 -0.258
H 2.811 1.050 1.451
H 2.460 3.500 1.219
H 0.418 4.296 0.029
H -1.326 1.252 -2.515
H -3.228 -0.067 -3.396
H -4.326 -1.761 -1.963
H -3.509 -2.132 0.345
H -1.594 -0.838 1.202

Harmonic vibrations (cm^-1): 41, 65, 76, 95, 136, 201, 228, 252, 257, 272, 319, 346, 378, 412, 461, 528, 563, 576, 584, 626, 630, 711, 716, 764, 807, 809, 824, 861, 913, 933, 938, 965, 974, 990, 998, 1005, 1017, 1038, 1059, 1069, 1089, 1101, 1123, 1141, 1172, 1174, 1198, 1218, 1255, 1290, 1315, 1327, 1352, 1361, 1376, 1402, 1422, 1470, 1473, 1489, 1492, 1498, 1510, 1516, 1536, 1610, 1627, 1634, 1653, 3030, 3033, 3086, 3104, 3112, 3115, 3118, 3170, 3175, 3177, 3183, 3192, 3201, 3207, 3208
Zero-point energy: 666 kJ/mol
Entropy at 298.15 K (vibrations below 60 cm^-1 counted as 60): 475.1 J/(mol K)
Rotational constants (GHz): 0.921, 0.474, 0.360